## Geometry of Fc1cccc(Oc2cnc3ncccc3n2)c1, C13H8FN3O, calculated (isolated molecules, Å, at the energy minimum)

Rotational constants (GHz): 0.939, 0.228, 0.203

26
C13H8FN3O
C -1.0739 -0.4819 2.7697
H 2.0559 1.5028 -0.5780
C 1.4704 0.8694 -3.8695
C 2.1431 1.0446 -2.6723
C 0.1237 1.5278 -1.5411
N -1.5257 0.8099 2.8340
H -0.4547 0.9124 -4.8022
C 1.5014 1.3762 -1.4950
H -1.0213 -3.0851 4.7058
H 2.0219 0.6117 -4.7605
H -1.6641 1.5030 -2.7054
H -1.6693 2.5753 1.7922
C -0.6777 1.0401 0.6124
C -0.4298 -0.9611 1.6096
C -0.8472 -2.4883 3.8192
N -0.2345 -0.1695 0.5092
F 3.4755 0.8896 -2.6504
O -0.5646 1.9285 -0.4015
C 0.0917 1.0386 -3.8792
H 0.5163 -2.6683 0.7108
C 0.0207 -2.2935 1.5950
N -1.2796 -1.2453 3.8647
C -0.5933 1.3678 -2.7136
C -0.1904 -3.0615 2.7103
C -1.3299 1.5473 1.7820
H 0.1353 -4.0904 2.7538